Electron affinities of radicals (calculated, gas phase, 298.15 K, from a machine-learned potential, ±2 kJ/mol)

radical                    anion                       electron affinity (kJ/mol)
COC(=O)[C]1CCCCC1          COC(=O)[C-]1CCCCC1          137.7
COC(=O)[C]1CCC([SiH3])CC1  COC(=O)[C-]1CCC([SiH3])CC1  152.0
COC1CC[C](C(=O)O)CC1       COC1CC[C-](C(=O)O)CC1       161.7
COC(=O)[C]1CCC(S)CC1       COC(=O)[C-]1CCC(S)CC1       161.8
COC(=O)C1CCC([S])CC1       COC(=O)C1CCC([S-])CC1       215.6
COC1CCC(C([O])=O)CC1       COC1CCC(C(=O)[O-])CC1       335.4